**Enthalpies of isomers (calculated, gas phase, 298.15 K)**

**C10H12O3S (±0.03 eV)**

| isomer | enthalpy above the lowest of these (eV) |
| --- | --- |
| C=CCCOS(=O)(=O)c1ccccc1 | 0.000 |
| CS(=O)(=O)/C=C/[C@H](O)c1ccccc1 | 0.036 |
| C#C[C@H]1C[C@H](C(=O)O)[C@@H](OC=C)CS1 | 0.994 |

**C10H15F4NOS (±0.012 eV)**

| isomer | enthalpy above the lowest of these (eV) |
| --- | --- |
| CC(C)[C@]12SCO[C@@]1(F)CNC[C@H]2C(F)(F)F | 0.000 |
| CC(C)[C@]12SCO[C@@]1(F)CNC[C@@H]2C(F)(F)F | 0.072 |
| CC(C)[C@]12SCO[C@]1(F)CNC[C@@H]2C(F)(F)F | 0.082 |
| CC(C)[C@]12SCO[C@]1(F)CNC[C@H]2C(F)(F)F | 0.168 |

**C6H10N2O (±0.008 eV)**

| isomer | enthalpy above the lowest of these (eV) |
| --- | --- |
| CC(C)C/C(C#N)=N/O | 0.000 |
| CC(C)C/C(C#N)=N\O | 0.011 |

**C7H13NO2 (±0.009 eV)**

| isomer | enthalpy above the lowest of these (eV) |
| --- | --- |
| C=C[C@H](O)N/C=C\COC | 0.000 |
| C=C[C@H](O)N/C=C/COC | 0.020 |

**C11H15NO2 (±0.01 eV)**

| isomer | enthalpy above the lowest of these (eV) |
| --- | --- |
| C=C[C@H](CC#N)C[C@@H](C=C)C(=O)OC | 0.000 |
| C=C[C@H](CC#N)C[C@H](C=C)C(=O)OC | 0.020 |

**C15H15NO (±0.012 eV)**

| isomer | enthalpy above the lowest of these (eV) |
| --- | --- |
| N#Cc1ccc(/C=C/C(=O)CC2CCC2)cc1 | 0.000 |
| N#Cc1ccc(/C=C\C(=O)CC2CCC2)cc1 | 0.175 |

**C13H13NO (±0.03 eV)**

| isomer | enthalpy above the lowest of these (eV) |
| --- | --- |
| CCc1ccc2ccc(C(C)=O)cc2n1 | 0.000 |
| CC(C)c1ccc2ccc(C=O)nc2c1 | 0.274 |
| Nc1ccc(-c2cccc(CO)c2)cc1 | 0.366 |
| CC(C)(C)c1cc2ccc(C#N)cc2o1 | 0.519 |
| OCCc1cccc(-c2ccncc2)c1 | 0.592 |
| CC(C)(C)c1ccc2cc(C#N)oc2c1 | 0.874 |
| OCc1ccc2ccc(C3CC3)cc2n1 | 1.086 |
| COc1ccc2ccc(C3CC3)nc2c1 | 1.348 |

**C7H11NO4 (±0.01 eV)**

| isomer | enthalpy above the lowest of these (eV) |
| --- | --- |
| COC[C@H]1C(=O)NC(=O)[C@@H]1CO | 0.000 |
| COC[C@H]1C(=O)NC(=O)[C@H]1CO | 0.060 |